Computed bonds broken and formed (isolated molecules, 298.15 K, bond dissociation enthalpies in kJ/mol, ±1.9 kJ/mol)

COC(=O)C(C)=S + F → CF + COC(=O)C=S
Broken: C-C in COC(=O)C(C)=S 349, F-H in F 570
Formed: C-F in CF 461, C-H in COC(=O)C=S 374
ΔH = 919 - 835 = 84 kJ/mol

COC(=O)CC=S + [H][H] → O=C(O)CC=S + C
Broken: O-C in COC(=O)CC=S 374, H-H in [H][H] 435
Formed: O-H in O=C(O)CC=S 464, C-H in C 438
ΔH = 809 - 902 = -93 kJ/mol